Bond strengths of Clc1cccc2nnsc12 (calculated, isolated molecules, 298.15 K, machine-learned potential, ±2 kJ/mol):

bond	radicals formed	bond dissociation enthalpy (kJ/mol)
C-Cl	[Cl] + [c]1cccc2nnsc12	405
C-H	Clc1[c]ccc2nnsc12 + [H]	480
C-H	Clc1c[c]cc2nnsc12 + [H]	476
C-H	Clc1cc[c]c2nnsc12 + [H]	484